## Calculated acidities of CCCC=CCC(C)=O (gas phase, 298.15 K, ±0.02 eV)

ion formed: atom, deprotonation enthalpy (eV)
CCCC=C[CH-]C(C)=O: C, 15.352
[CH2-]C(=O)CC=CCCC: C, 15.857